Reaction enthalpies from bond strengths, computed (gas phase, 298.15 K, bond dissociation enthalpies in kJ/mol, from a machine-learned potential, ±2 kJ/mol)

CP(C)CS(=O)(=O)O + Cl (hydrogen chloride) -> CP(C)C(Cl)S(=O)(=O)O + [H][H] (hydrogen)
Broken: C-H in CP(C)CS(=O)(=O)O 400, Cl-H in Cl (hydrogen chloride) 431
Formed: C-Cl in CP(C)C(Cl)S(=O)(=O)O 308, H-H in [H][H] (hydrogen) 435
ΔH = 831 - 743 = 88 kJ/mol

COCc1ncno1 + OO (hydrogen peroxide) -> Oc1ncno1 + COCO
Broken: C-C in COCc1ncno1 448, O-O in OO (hydrogen peroxide) 210
Formed: C-O in Oc1ncno1 514, C-O in COCO 409
ΔH = 658 - 923 = -265 kJ/mol

O=CC=CC=CO + CCl (chloromethane) -> CC=O (acetaldehyde) + OC=CC=CCl
Broken: C-C in O=CC=CC=CO 418, C-Cl in CCl (chloromethane) 350
Formed: C-C in CC=O (acetaldehyde) 353, C-Cl in OC=CC=CCl 404
ΔH = 768 - 757 = 11 kJ/mol